Bond strengths (calculated, isolated molecules, 298.15 K, ±0.5 kcal/mol)

**C#CC1CC(OC)C(=O)O1**

bond: radicals formed, bond dissociation enthalpy (kcal/mol)
- C-C: [C]#C + COC1C[CH]OC1=O, 120.6
- C-O: C#CC1C[CH]C(=O)O1 + C[O], 79.9
- C-O: C#CC1CC([O])C(=O)O1 + [CH3], 85.4
- C-H: [C]#CC1CC(OC)C(=O)O1 + [H], 133.8
- C-H: C#C[C]1CC(OC)C(=O)O1 + [H], 86.5
- C-H: C#CC1[CH]C(OC)C(=O)O1 + [H], 102.1
- C-H: C#CC1C[C](OC)C(=O)O1 + [H], 86.7
- C-H: C#CC1CC(O[CH2])C(=O)O1 + [H], 97.8

**N#CN1CCN(O)CC1**

- C-N: [C]#N + ON1CC[N]CC1, 110.0
- N-O: N#CN1CC[N]CC1 + [OH], 63.1
- C-H: N#CN1[CH]CN(O)CC1 + [H], 95.7
- C-H: N#CN1C[CH]N(O)CC1 + [H], 96.7
- O-H: N#CN1CCN([O])CC1 + [H], 76.4